Calculated enthalpies of isomers (isolated molecules, 298.15 K):

C5H10FNO3S (±0.5 kcal/mol):

isomer: enthalpy above the lowest of these (kcal/mol)
CNC(=O)[C@H](F)CS(C)(=O)=O: 0.5
CS(=O)(=O)CC(=O)NCCF: 0.0

C4H4BrN3O2S (±0.5 kcal/mol):

O=S(=O)(CBr)c1ccnnn1: 51.3
NCOC(=O)c1snnc1Br: 6.8
NS(=O)(=O)c1nccc(Br)n1: 0.0

C6H12N2O (±0.19 kcal/mol):

CN(/C=C\CN)CC=O: 3.5
CN(/C=C/CN)CC=O: 0.0

C7H10O2S (±0.2 kcal/mol):

C=C/C=C\C=C/S(C)(=O)=O: 4.3
C=C/C=C/C=C\S(C)(=O)=O: 2.2
C=C/C=C\C=C\S(C)(=O)=O: 1.5
C=C/C=C/C=C/S(C)(=O)=O: 0.0

C13H15F3O (±0.7 kcal/mol):

FC(F)(F)c1ccc(COCC2CCC2)cc1: 34.1
OC[C@H](Cc1ccc(C(F)(F)F)cc1)C1CC1: 25.8
C=C(C)[C@H](CO)Cc1ccc(C(F)(F)F)cc1: 17.3
CC(C)/C=C/[C@H](O)c1ccc(C(F)(F)F)cc1: 16.5
CC(C)[C@H]1OCc2ccccc2[C@@H]1C(F)(F)F: 5.4
FC(F)(F)[C@H]1CCC[C@@H](Cc2ccccc2)O1: 4.1
FC(F)(F)[C@H]1CCCC[C@H]1Oc1ccccc1: 3.5
FC(F)(F)O[C@H]1CCCc2ccccc2CC1: 0.0

C6H12FNO3 (±0.5 kcal/mol):

CN(C)COC(=O)OCCF: 19.7
COC(CF)(CC(N)=O)OC: 19.5
COC(F)(CNC(C)=O)OC: 8.5
CC(=O)N[C@H](O)[C@H](O)CCF: 0.0

C7H11ClO2S (±0.2 kcal/mol):

CS(=O)(=O)/C=C(/CCl)C1CC1: 1.1
CS(=O)(=O)/C=C(\CCl)C1CC1: 0.0

C7H10 (±0.17 kcal/mol):

C#C/C=C/CCC: 0.4
C#C/C=C\CCC: 0.0